Calculated enthalpies of isomers of C14H19NO (isolated molecules, 298.15 K, machine-learned potential, ±0.3 kcal/mol):

isomer	enthalpy above the lowest of these (kcal/mol)
CC(=O)N[C@H]1CCC[C@@H](c2ccccc2)C1	0.0
CC(=O)N[C@H]1CCC[C@H](c2ccccc2)C1	1.1